Computed reaction enthalpies from bond strengths (gas phase, 298.15 K, bond dissociation enthalpies in kJ/mol, machine-learned potential, ±2 kJ/mol):

CC(C)(C)C1CCCC(C(F)(F)F)O1 + methane, C → ethane, CC + CC(C)C1CCCC(C(F)(F)F)O1
Broken: C-C in CC(C)(C)C1CCCC(C(F)(F)F)O1 366.7, C-H in methane, C 438.0
Formed: C-C in ethane, CC 376.5, C-H in CC(C)C1CCCC(C(F)(F)F)O1 408.9
ΔH = 804.7 - 785.4 = 19.3 kJ/mol

CC(C)(C)C1CCCC(CN)O1 + water, O → NCO + CC(C)(C)C1CCCCO1
Broken: C-C in CC(C)(C)C1CCCC(CN)O1 343.1, O-H in water, O 496.4
Formed: C-O in NCO 386.6, C-H in CC(C)(C)C1CCCCO1 401.7
ΔH = 839.5 - 788.3 = 51.2 kJ/mol